## Acidities (computed, gas phase, 298.15 K, from a machine-learned potential, ±1.9 kJ/mol)

### CC(=O)NC=CO

{"ion_formed": "CC(=O)[N-]C=CO", "atom": "N", "deprotonation_enthalpy_kj_per_mol": 1449.3}
{"ion_formed": "CC(=O)NC=C[O-]", "atom": "O", "deprotonation_enthalpy_kj_per_mol": 1450.1}
{"ion_formed": "[CH2-]C(=O)NC=CO", "atom": "C", "deprotonation_enthalpy_kj_per_mol": 1520.9}

### NCCOCBr

{"ion_formed": "[NH-]CCOCBr", "atom": "N", "deprotonation_enthalpy_kj_per_mol": 1616.2}

### C#Cc1cc(C)on1

{"ion_formed": "[C-]#Cc1cc(C)on1", "atom": "C", "deprotonation_enthalpy_kj_per_mol": 1533.9}

### C#CCCNC(=O)CN

{"ion_formed": "C#CCC[N-]C(=O)CN", "atom": "N", "deprotonation_enthalpy_kj_per_mol": 1490.5}
{"ion_formed": "[C-]#CCCNC(=O)CN", "atom": "C", "deprotonation_enthalpy_kj_per_mol": 1539.1}
{"ion_formed": "C#CCCNC(=O)[CH-]N", "atom": "C", "deprotonation_enthalpy_kj_per_mol": 1565.5}